## Calculated bond dissociation enthalpy by substituent (isolated molecules, 298.15 K, from a machine-learned potential, ±0.5 kcal/mol)

substituent	molecule	product	bond dissociation enthalpy (kcal/mol)
propargyl	C#CCc1ccco1	C#CCc1cc[c]o1 + [H]	118.1
methylthio	CSc1ccco1	CSc1cc[c]o1 + [H]	119.1
propynyl	CC#Cc1ccco1	CC#Cc1cc[c]o1 + [H]	119.6
methoxycarbonyl	COC(=O)c1ccco1	COC(=O)c1cc[c]o1 + [H]	119.8
carboxymethyl	O=C(O)Cc1ccco1	O=C(O)Cc1cc[c]o1 + [H]	120.0

substituent	molecule	product	bond dissociation enthalpy (kcal/mol)
4-aminophenyl	N#CC(O)(CB(O)O)c1ccc(N)cc1	N#C[C](CB(O)O)c1ccc(N)cc1 + [OH]	74.7
dimethylphosphino	CP(C)C(O)(C#N)CB(O)O	CP(C)[C](C#N)CB(O)O + [OH]	80.1
isopropyl	CC(C)C(O)(C#N)CB(O)O	CC(C)[C](C#N)CB(O)O + [OH]	84.8
ethyl	CCC(O)(C#N)CB(O)O	CC[C](C#N)CB(O)O + [OH]	85.6
trifluoromethoxy	N#CC(O)(CB(O)O)OC(F)(F)F	N#C[C](CB(O)O)OC(F)(F)F + [OH]	89.7

substituent	molecule	product	bond dissociation enthalpy (kcal/mol)
phenyl	Clc1cnc(-c2ccccc2)cn1	Clc1cnc(-c2ccccc2)[c]n1 + [H]	106.5
amino	Nc1cnc(Cl)cn1	Nc1[c]nc(Cl)cn1 + [H]	106.8
benzyl	Clc1cnc(Cc2ccccc2)cn1	Clc1cnc(Cc2ccccc2)[c]n1 + [H]	108.0
methoxy	COc1cnc(Cl)cn1	COc1[c]nc(Cl)cn1 + [H]	108.6
methoxycarbonyl	COC(=O)c1cnc(Cl)cn1	COC(=O)c1[c]nc(Cl)cn1 + [H]	110.1